# Tautomers (computed, gas phase, 298.15 K, ±0.6 kcal/mol)

tautomer A	tautomer B	ΔH (A to B) (kcal/mol)	ΔG (A to B) (kcal/mol)	B at equilibrium (%)
C=C(O)Oc1ccc(SC)o1	CSc1ccc(OC(C)=O)o1	-26.4	-26.7	>99
OC(=Cc1ccc(F)cc1)Oc1ccccc1	O=C(Cc1ccc(F)cc1)Oc1ccccc1	-19.8	-19.7	>99
CN(CN)C(=O)C=C(O)O	CN(CN)C(=O)CC(=O)O	-7.4	-7.9	>99
CN(CN)C(O)=CC(=O)O	CN(CN)C(=O)CC(=O)O	-5.8	-6.3	>99
Oc1cc(Oc2ccccc2)ccn1	O=c1cc(Oc2ccccc2)cc[nH]1	-0.2	-0.3	63
CC(C)C=C(O)OC(=O)COC(F)(F)F	CC(C)CC(=O)OC(=O)COC(F)(F)F	-18.6	-18.4	>99
CC(C)C=C(O)OC(O)=COC(F)(F)F	CC(C)CC(=O)OC(=O)COC(F)(F)F	-43.0	-42.8	>99
CC(C)CC(=O)OC(O)=COC(F)(F)F	CC(C)CC(=O)OC(=O)COC(F)(F)F	-17.5	-17.6	>99
[O-][N+](O)=C1CCN(S)C1	O=[N+]([O-])C1CCN(S)C1	-10.6	-10.4	>99